# Electron affinities of radicals, computed (isolated molecules, 298.15 K, machine-learned potential, ±0.02 eV)

radical                        anion                           electron affinity (eV)
Cc1cc(COC2(N)CCC[N]2)ccn1      Cc1cc(COC2(N)CCC[N-]2)ccn1      1.639
C#CC1[N]C1c1ccc(F)cc1          C#CC1[N-]C1c1ccc(F)cc1          1.837
CC(=O)CC=CO[O]                 CC(=O)CC=CO[O-]                 2.090
CC(=O)[CH]C=COO                CC(=O)[CH-]C=COO                2.216
[CH2]C(=O)CC=COO               [CH2-]C(=O)CC=COO               2.625
C=CC1=C[N]c2cc(Cl)ccc21        C=Cc1c[n-]c2cc(Cl)ccc12         2.679
COC(=O)CC(=O)[CH]C(O)c1ccncc1  COC(=O)CC(=O)[CH-]C(O)c1ccncc1  2.837
[C]#CC1CCCC(SC)C1              [C-]#CC1CCCC(SC)C1              3.115
COC(=O)CC(=O)CC([O])c1ccncc1   COC(=O)CC(=O)CC([O-])c1ccncc1   3.178
[C]#CC1NC1c1ccc(F)cc1          [C-]#CC1NC1c1ccc(F)cc1          3.344
COC(=O)[CH]C(=O)CC(O)c1ccncc1  COC(=O)[CH-]C(=O)CC(O)c1ccncc1  3.473
[NH]S(=O)(=O)C[N+](=O)[O-]     [NH-]S(=O)(=O)C[N+](=O)[O-]     4.047